**Calculated geometry and vibrations (isolated molecules, Å, at the energy minimum)**

CC(C)(Br)CC#N, C5H8BrN:

15
CC(C)(Br)CC#N C5H8BrN
H 0.0753 -0.9048 1.9019
C -0.5126 0.1287 0.0913
H -1.0336 -1.9596 -0.1159
H -1.4216 -0.9634 -1.5236
H -0.8057 1.4896 -1.5494
N 2.8337 -0.7067 0.3883
C 0.4424 -0.0972 1.2703
H 0.5051 0.8034 1.8790
C -0.6932 -1.1306 -0.7336
H 0.2611 -1.4003 -1.1894
H 0.0090 2.2119 -0.1571
C -0.0825 1.3091 -0.7578
H 0.8850 1.0892 -1.2124
Br -2.2479 0.5714 0.9110
C 1.7856 -0.4408 0.7974

Harmonic vibrations (cm^-1): 86, 132, 232, 256, 277, 290, 302, 366, 371, 388, 463, 659, 818, 908, 946, 964, 1010, 1045, 1149, 1169, 1259, 1312, 1332, 1414, 1430, 1471, 1487, 1492, 1506, 1513, 2296, 3038, 3042, 3074, 3118, 3122, 3126, 3140, 3143
Zero-point energy: 3.295 eV
Entropy at 298.15 K (vibrations below 60 cm^-1 counted as 60): 377.0 J/(mol K)
Rotational constants (GHz): 3.899, 0.918, 0.887

CC(C)(Br)CO, C4H9BrO:

15
CC(C)(Br)CO C4H9BrO
C 1.1853 -0.2713 -0.4884
C -0.0885 0.0435 0.2842
C -1.2978 -0.6613 -0.2938
H -1.1615 1.7734 0.9931
H -1.1364 -1.7342 -0.3461
H -1.4672 -0.2876 -1.3061
O 1.4571 -1.6459 -0.6112
H 1.0519 0.1043 -1.5051
H 0.5804 2.0263 0.8286
H -0.4450 1.9475 -0.6142
C -0.2882 1.5413 0.3875
H 1.5816 -1.9919 0.2780
H 2.0224 0.2648 -0.0324
H -2.1839 -0.4589 0.3039
Br 0.1898 -0.6502 2.1222

Harmonic vibrations (cm^-1): 138, 210, 238, 270, 280, 299, 319, 370, 395, 522, 541, 845, 915, 960, 998, 1040, 1107, 1149, 1220, 1248, 1282, 1390, 1410, 1417, 1433, 1483, 1489, 1501, 1503, 1512, 3022, 3033, 3038, 3079, 3113, 3118, 3139, 3154, 3794
Zero-point energy: 3.470 eV
Entropy at 298.15 K (vibrations below 60 cm^-1 counted as 60): 359.3 J/(mol K)
Rotational constants (GHz): 2.761, 1.838, 1.459

CC(C)(Br)C[N+](=O)[O-], C4H8BrNO2:

16
CC(C)(Br)C[N+](=O)[O-] C4H8BrNO2
H -0.3673 1.9574 1.3191
H -0.5810 -1.2883 -1.4775
H 0.9774 2.0272 -0.8090
O 0.2820 -2.1522 1.4054
C 0.9052 0.9449 -0.8880
C -0.4388 0.8753 1.2380
H -1.3682 0.5474 1.6979
H 0.3930 0.4290 1.7842
C -0.6156 -1.0296 -0.4247
H -1.5497 -1.3349 0.0345
H 0.9308 0.6651 -1.9388
C -0.3688 0.4650 -0.2202
N 0.4621 -1.8282 0.2412
H 1.7682 0.5000 -0.3915
Br -1.8915 1.2994 -1.1551
O 1.4622 -2.0773 -0.4155

Harmonic vibrations (cm^-1): 31, 101, 167, 215, 248, 279, 290, 300, 357, 391, 492, 566, 654, 782, 832, 936, 944, 972, 1021, 1054, 1152, 1180, 1265, 1309, 1349, 1404, 1418, 1435, 1474, 1480, 1490, 1502, 1511, 1609, 3045, 3048, 3113, 3124, 3128, 3144, 3146, 3191
Zero-point energy: 3.419 eV
Entropy at 298.15 K (vibrations below 60 cm^-1 counted as 60): 396.2 J/(mol K)
Rotational constants (GHz): 2.916, 0.726, 0.712